**Heats of reaction, computed (isolated molecules, 298.15 K, ±1.8 kJ/mol)**

reaction	heat of reaction (kJ/mol)	ΔG (kJ/mol)
NCC1CS1 + methane, C -> CC1CS1 + methylamine, CN	22.1	14.0